# Calculated reaction enthalpies from bond strengths (isolated molecules, 298.15 K, bond dissociation enthalpies in kJ/mol, machine-learned potential, ±2 kJ/mol)

CC(=O)CSCCl + hydrogen peroxide (OO) -> methanol (CO) + O=C(O)CSCCl; broken C-C in CC(=O)CSCCl 355.7, O-O in hydrogen peroxide (OO) 209.5; formed C-O in methanol (CO) 384.1, C-O in O=C(O)CSCCl 452.6; ΔH 565.2 - 836.7 = -271.5 kJ/mol